Tautomers, calculated (gas phase, 298.15 K, ±0.9 to 1.9 kJ/mol)

tautomer A: tautomer B, ΔH (A to B) (kJ/mol), ΔG (A to B) (kJ/mol), B at equilibrium (%)
CNC=N: CN=CN, -0.2, 1.3, 37
C=CC(=O)CC(=O)COC: C=CC(O)=CC(=O)COC, -19.2, -16.8, >99
C=CC(=O)CC(O)=COC: C=CC(O)=CC(=O)COC, -54.0, -51.2, >99
C=CC(O)=CC(O)=COC: C=CC(O)=CC(=O)COC, -54.6, -53.3, >99
C=CC(=O)C=C(O)COC: C=CC(O)=CC(=O)COC, -5.3, -5.1, 89
NCC(O)N=O: NCC(=O)NO, -106.2, -106.1, >99
NC=C(O)NO: NCC(=O)NO, -92.0, -92.0, >99
NCC(O)=NO: NCC(=O)NO, -14.1, -13.1, >99
N=CC(O)NO: NCC(=O)NO, -75.5, -77.8, >99